Calculated positions (bohr), relaxed molecules. Atoms in the order of the SMILES, hydrogens last

C#CCCC(=O)[C@@H]1CO1

atom,x (bohr),y (bohr),z (bohr)
C1,-5.459,3.446,-3.369
C2,-3.609,2.119,-3.277
C3,-1.364,0.523,-3.101
C4,-0.184,0.641,-0.476
C5,2.133,-0.999,-0.284
O6,3.061,-2.071,-2.080
C7,3.324,-1.285,2.268
C8,1.810,-2.196,4.409
O9,2.492,0.394,4.205
H10,-7.086,4.613,-3.473
H11,-1.860,-1.424,-3.554
H12,0.020,1.104,-4.509
H13,-1.544,0.096,0.975
H14,0.369,2.569,0.003
H15,5.328,-1.691,2.233
H16,2.751,-3.236,5.894
H17,-0.178,-2.599,4.138

Double bond: C5=O6
Triple bond: C1#C2

CC(C)(C)c1cccc(C(F)(F)F)c1

atom,x (bohr),y (bohr),z (bohr)
C1,-5.161,-0.505,0.477
C2,-2.510,-0.142,1.555
C3,-1.964,-2.315,3.390
C4,-2.446,2.368,2.999
C5,-0.497,-0.103,-0.504
C6,-1.060,-0.358,-3.067
C7,0.834,-0.319,-4.893
C8,3.342,-0.021,-4.203
C9,3.925,0.234,-1.653
C10,6.612,0.652,-0.853
F11,7.160,3.125,-0.675
F12,7.098,-0.361,1.413
F13,8.259,-0.341,-2.492
C14,2.039,0.197,0.168
H15,-5.332,-2.292,-0.532
H16,-5.678,1.024,-0.803
H17,-6.525,-0.522,2.021
H18,-0.128,-2.099,4.295
H19,-1.983,-4.126,2.405
H20,-3.398,-2.364,4.868
H21,-3.882,2.367,4.478
H22,-0.619,2.684,3.891
H23,-2.821,3.950,1.732
H24,-2.994,-0.599,-3.670
H25,0.341,-0.531,-6.864
H26,4.824,0.002,-5.606
H27,2.564,0.397,2.132

Aromatic bonds: C5:C6, C5:C14, C6:C7, C7:C8, C8:C9, C9:C14

CP(C)/C=C\OCC=O

atom,x (bohr),y (bohr),z (bohr)
C1,0.630,-3.880,-1.336
P2,-0.957,-1.406,0.501
C3,-4.251,-2.389,0.039
C4,-0.846,1.115,-1.816
C5,0.278,3.386,-1.821
O6,1.599,4.649,-0.037
C7,1.864,3.583,2.379
C8,3.687,1.389,2.494
O9,4.981,0.701,0.755
H10,-0.138,-4.017,-3.245
H11,2.639,-3.445,-1.443
H12,0.395,-5.691,-0.382
H13,-4.688,-2.671,-1.956
H14,-5.515,-0.961,0.807
H15,-4.577,-4.155,1.049
H16,-1.762,0.693,-3.606
H17,0.188,4.551,-3.497
H18,0.049,2.984,3.160
H19,2.625,5.078,3.581
H20,3.799,0.490,4.373

Double bonds: C4=C5, C8=O9